Effects of one substituent, calculated (gas phase, 298.15 K, ±1.9 kJ/mol)

**Bond dissociation enthalpy**

{"substituent": "methoxycarbonyl", "molecule": "C=Cc1cccc(C(=O)OCC(=O)OC)c1", "product": "C=Cc1cccc(C([O])=O)c1 + [CH2]C(=O)OC", "bond_dissociation_enthalpy_kj_per_mol": 346.9}
{"substituent": "H", "molecule": "C=Cc1cccc(C(=O)OC)c1", "product": "C=Cc1cccc(C([O])=O)c1 + [CH3]", "bond_dissociation_enthalpy_kj_per_mol": 366.3}
{"substituent": "dimethylamino", "molecule": "C=Cc1cccc(C(=O)OCN(C)C)c1", "product": "C=Cc1cccc(C([O])=O)c1 + [CH2]N(C)C", "bond_dissociation_enthalpy_kj_per_mol": 357.5}
{"substituent": "carboxy", "molecule": "C=Cc1cccc(C(=O)OCC(=O)O)c1", "product": "C=Cc1cccc(C([O])=O)c1 + [CH2]C(=O)O", "bond_dissociation_enthalpy_kj_per_mol": 345.3}
{"substituent": "amino", "molecule": "C=Cc1cccc(C(=O)OCN)c1", "product": "C=Cc1cccc(C([O])=O)c1 + [CH2]N", "bond_dissociation_enthalpy_kj_per_mol": 364.9}
{"substituent": "vinyl", "molecule": "C=CCOC(=O)c1cccc(C=C)c1", "product": "[CH2]C=C + C=Cc1cccc(C([O])=O)c1", "bond_dissociation_enthalpy_kj_per_mol": 309.2}
{"substituent": "bromo", "molecule": "C=Cc1cccc(C(=O)OCBr)c1", "product": "C=Cc1cccc(C([O])=O)c1 + [CH2]Br", "bond_dissociation_enthalpy_kj_per_mol": 362.2}
{"substituent": "cyclopropyl", "molecule": "C=Cc1cccc(C(=O)OCC2CC2)c1", "product": "C=Cc1cccc(C([O])=O)c1 + [CH2]C1CC1", "bond_dissociation_enthalpy_kj_per_mol": 364.0}
{"substituent": "acetamido", "molecule": "C=Cc1cccc(C(=O)OCNC(C)=O)c1", "product": "C=Cc1cccc(C([O])=O)c1 + [CH2]NC(C)=O", "bond_dissociation_enthalpy_kj_per_mol": 363.5}
{"substituent": "methylsulfonyl", "molecule": "C=Cc1cccc(C(=O)OCS(C)(=O)=O)c1", "product": "C=Cc1cccc(C([O])=O)c1 + [CH2]S(C)(=O)=O", "bond_dissociation_enthalpy_kj_per_mol": 367.7}
{"substituent": "nitro", "molecule": "C=Cc1cccc(C(=O)OC[N+](=O)[O-])c1", "product": "C=Cc1cccc(C([O])=O)c1 + [CH2][N+](=O)[O-]", "bond_dissociation_enthalpy_kj_per_mol": 365.3}
{"substituent": "aminomethyl", "molecule": "C=Cc1cccc(C(=O)OCCN)c1", "product": "C=Cc1cccc(C([O])=O)c1 + [CH2]CN", "bond_dissociation_enthalpy_kj_per_mol": 378.0}
{"substituent": "isopropyl", "molecule": "C=Cc1cccc(C(=O)OCC(C)C)c1", "product": "C=Cc1cccc(C([O])=O)c1 + [CH2]C(C)C", "bond_dissociation_enthalpy_kj_per_mol": 377.7}
{"substituent": "methyl", "molecule": "C=Cc1cccc(C(=O)OCC)c1", "product": "C=Cc1cccc(C([O])=O)c1 + [CH2]C", "bond_dissociation_enthalpy_kj_per_mol": 374.8}
{"substituent": "ethynyl", "molecule": "C#CCOC(=O)c1cccc(C=C)c1", "product": "C#C[CH2] + C=Cc1cccc(C([O])=O)c1", "bond_dissociation_enthalpy_kj_per_mol": 312.3}
{"substituent": "tert-butyl", "molecule": "C=Cc1cccc(C(=O)OCC(C)(C)C)c1", "product": "C=Cc1cccc(C([O])=O)c1 + [CH2]C(C)(C)C", "bond_dissociation_enthalpy_kj_per_mol": 380.7}
{"substituent": "methylthio", "molecule": "C=Cc1cccc(C(=O)OCSC)c1", "product": "C=Cc1cccc(C([O])=O)c1 + [CH2]SC", "bond_dissociation_enthalpy_kj_per_mol": 338.8}
{"substituent": "trifluoromethyl", "molecule": "C=Cc1cccc(C(=O)OCC(F)(F)F)c1", "product": "C=Cc1cccc(C([O])=O)c1 + [CH2]C(F)(F)F", "bond_dissociation_enthalpy_kj_per_mol": 367.8}
{"substituent": "hydroxymethyl", "molecule": "C=Cc1cccc(C(=O)OCCO)c1", "product": "C=Cc1cccc(C([O])=O)c1 + [CH2]CO", "bond_dissociation_enthalpy_kj_per_mol": 378.5}
{"substituent": "methoxy", "molecule": "C=Cc1cccc(C(=O)OCOC)c1", "product": "C=Cc1cccc(C([O])=O)c1 + [CH2]OC", "bond_dissociation_enthalpy_kj_per_mol": 375.2}

**Deprotonation enthalpy**

{"substituent": "cyanomethyl", "molecule": "N#CCC(O)CC#N", "product": "N#CCC([O-])CC#N", "deprotonation_enthalpy_kj_per_mol": 1455.9}
{"substituent": "methoxy", "molecule": "COC(O)CC#N", "product": "COC([O-])CC#N", "deprotonation_enthalpy_kj_per_mol": 1469.6}
{"substituent": "2-oxopropyl", "molecule": "CC(=O)CC(O)CC#N", "product": "CC(=O)CC([O-])CC#N", "deprotonation_enthalpy_kj_per_mol": 1477.7}
{"substituent": "H", "molecule": "N#CCCO", "product": "N#CCC[O-]", "deprotonation_enthalpy_kj_per_mol": 1515.1}
{"substituent": "propargyl", "molecule": "C#CCC(O)CC#N", "product": "C#CCC([O-])CC#N", "deprotonation_enthalpy_kj_per_mol": 1493.1}
{"substituent": "benzyl", "molecule": "N#CCC(O)Cc1ccccc1", "product": "N#CCC([O-])Cc1ccccc1", "deprotonation_enthalpy_kj_per_mol": 1488.8}
{"substituent": "allyl", "molecule": "C=CCC(O)CC#N", "product": "C=CCC([O-])CC#N", "deprotonation_enthalpy_kj_per_mol": 1497.9}

**Oxidation of the sulfur atom with hydrogen peroxide with OO**

{"substituent": "methyl", "molecule": "CCCSCC", "product": "CCCS(=O)CC + O", "reaction_enthalpy_kj_per_mol": -222.5}
{"substituent": "trifluoromethyl", "molecule": "CCCSCC(F)(F)F", "product": "CCCS(=O)CC(F)(F)F + O", "reaction_enthalpy_kj_per_mol": -205.5}
{"substituent": "chloro", "molecule": "CCCSCCl", "product": "CCCS(=O)CCl + O", "reaction_enthalpy_kj_per_mol": -209.8}
{"substituent": "nitro", "molecule": "CCCSC[N+](=O)[O-]", "product": "CCCS(=O)C[N+](=O)[O-] + O", "reaction_enthalpy_kj_per_mol": -198.9}
{"substituent": "mercapto", "molecule": "CCCSCS", "product": "CCCS(=O)CS + O", "reaction_enthalpy_kj_per_mol": -221.8}
{"substituent": "bromo", "molecule": "CCCSCBr", "product": "CCCS(=O)CBr + O", "reaction_enthalpy_kj_per_mol": -209.9}
{"substituent": "4-cyanophenyl", "molecule": "CCCSCc1ccc(C#N)cc1", "product": "CCCS(=O)Cc1ccc(C#N)cc1 + O", "reaction_enthalpy_kj_per_mol": -218.3}
{"substituent": "acetyl", "molecule": "CCCSCC(C)=O", "product": "CCCS(=O)CC(C)=O + O", "reaction_enthalpy_kj_per_mol": -215.7}
{"substituent": "carboxy", "molecule": "CCCSCC(=O)O", "product": "CCCS(=O)CC(=O)O + O", "reaction_enthalpy_kj_per_mol": -224.0}
{"substituent": "vinyl", "molecule": "C=CCSCCC", "product": "C=CCS(=O)CCC + O", "reaction_enthalpy_kj_per_mol": -215.5}
{"substituent": "H", "molecule": "CCCSC", "product": "CCCS(C)=O + O", "reaction_enthalpy_kj_per_mol": -221.3}
{"substituent": "ethynyl", "molecule": "C#CCSCCC", "product": "C#CCS(=O)CCC + O", "reaction_enthalpy_kj_per_mol": -219.6}
{"substituent": "methoxy", "molecule": "CCCSCOC", "product": "CCCS(=O)COC + O", "reaction_enthalpy_kj_per_mol": -203.8}
{"substituent": "hydroxymethyl", "molecule": "CCCSCCO", "product": "CCCS(=O)CCO + O", "reaction_enthalpy_kj_per_mol": -224.4}
{"substituent": "dimethylamino", "molecule": "CCCSCN(C)C", "product": "CCCS(=O)CN(C)C + O", "reaction_enthalpy_kj_per_mol": -210.9}
{"substituent": "methylsulfonyl", "molecule": "CCCSCS(C)(=O)=O", "product": "CCCS(=O)CS(C)(=O)=O + O", "reaction_enthalpy_kj_per_mol": -205.2}
{"substituent": "carbamoyl", "molecule": "CCCSCC(N)=O", "product": "CCCS(=O)CC(N)=O + O", "reaction_enthalpy_kj_per_mol": -226.5}
{"substituent": "amino", "molecule": "CCCSCN", "product": "CCCS(=O)CN + O", "reaction_enthalpy_kj_per_mol": -221.0}
{"substituent": "ethyl", "molecule": "CCCSCCC", "product": "CCCS(=O)CCC + O", "reaction_enthalpy_kj_per_mol": -221.8}
{"substituent": "phenyl", "molecule": "CCCSCc1ccccc1", "product": "CCCS(=O)Cc1ccccc1 + O", "reaction_enthalpy_kj_per_mol": -219.3}